Conformers of O=S(=O)(c1cnccn1)[C@@H]1CCN[C@@H]2OCCCO[C@H]2O1 (calculated, gas phase, atoms numbered as in the SMILES, hydrogens last, ±0.4 kJ/mol)

| conformer | shape | relative energy (kJ/mol) |
| --- | --- | --- |
| 1 | O1-S2-C4-C5 -6°; O1-S2-C10-C11 67° | 0.0 |
| 2 | O1-S2-C4-C5 -7°; O1-S2-C10-C11 64° | 6.0 |
| 3 | O1-S2-C4-C5 126°; O1-S2-C10-C11 -72° | 10.9 |
| 4 | O1-S2-C4-C5 -2°; O1-S2-C10-C11 68° | 13.6 |
| 5 | O1-S2-C4-C5 0°; O1-S2-C10-C11 66° | 13.7 |